Computed reaction thermochemistry (gas phase, 298.15 K, from a machine-learned potential, ±0.02 eV)

reaction: type | ΔH (eV)
- CC(Cl)CC(F)(F)F + chlorine, ClCl ⇌ FC(F)(F)CC(Cl)CCl + hydrogen chloride, Cl: chlorination of a saturated carbon | -1.147
- CC(Cl)CC(F)(F)F + methane, C ⇌ CCC(F)(F)F + chloroethane, CCCl: exchange of groups with methane | 0.102
- CC(Cl)CC(F)(F)F + chlorine, ClCl ⇌ CC(Cl)(Cl)CC(F)(F)F + hydrogen chloride, Cl: chlorination of a saturated carbon | -1.088
- CC(Cl)CC(F)(F)F ⇌ CC=CC(F)(F)F + hydrogen chloride, Cl: loss of hydrogen chloride | 0.675
- CC(Cl)CC(F)(F)F + water, O ⇌ CC(O)CC(F)(F)F + hydrogen chloride, Cl: exchange of chlorine for hydroxyl | 0.136
- CC(Cl)CC(F)(F)F + methane, C ⇌ CC(C)Cl + CC(F)(F)F: exchange of groups with methane | -0.046
- CC(Cl)CC(F)(F)F ⇌ C=CCC(F)(F)F + hydrogen chloride, Cl: loss of hydrogen chloride | 0.688